**Bonds broken and formed (calculated, isolated molecules, 298.15 K, bond dissociation enthalpies in kJ/mol, from a machine-learned potential, ±2 kJ/mol)**

N#CCOc1ccccc1 + chlorine (ClCl) -> N#CCOc1ccc(Cl)cc1 + hydrogen chloride (Cl)
Broken: C-H in N#CCOc1ccccc1 476.3, Cl-Cl in chlorine (ClCl) 242.0
Formed: C-Cl in N#CCOc1ccc(Cl)cc1 406.9, H-Cl in hydrogen chloride (Cl) 431.1
ΔH = 718.3 - 838.0 = -119.7 kJ/mol

COc1cccc(NCO)c1 + chlorine (ClCl) -> OCNc1cccc(OCCl)c1 + hydrogen chloride (Cl)
Broken: C-H in COc1cccc(NCO)c1 408.4, Cl-Cl in chlorine (ClCl) 242.0
Formed: C-Cl in OCNc1cccc(OCCl)c1 347.0, H-Cl in hydrogen chloride (Cl) 431.1
ΔH = 650.4 - 778.1 = -127.7 kJ/mol